Isomers of C16H27N3O3S, computed (isolated molecules, 298.15 K, from a machine-learned potential, ±1 kcal/mol)

isomer,ΔH relative to the lowest isomer listed (kcal/mol)
O=C(N[C@@H]1CCSC[C@@]2(C(=O)O)CNCN[C@@H]2C1)C1CCCC1,0.0
CC(C)(C)[C@@H]1CCC[C@H](COc2ccncn2)[C@H](S(N)(=O)=O)C1,15.2
O=C(N[C@@H]1CCO[C@@H]2CCO[C@@H]2C1)[C@]12CCCS[C@H]1CNCN2,27.2